# Conformers, calculated (isolated molecules, atoms numbered as in the SMILES, hydrogens last, ±0.1 kcal/mol)

## CC(C)[C@]1(O[C@@]2(N)CCCN2)NNC[C@@H]1S(C)(=O)=O

conformer	shape	ΔE (kcal/mol)
1	C1-C2-C4-O5 57°; C2-C4-O5-C6 -136°; C4-O5-C6-N7 -58°; O5-C6-N7-H27 -51°; C14-C15-S16-C17 177°	0.00
2	C1-C2-C4-O5 71°; C2-C4-O5-C6 -164°; C4-O5-C6-N7 52°; O5-C6-N7-H27 -62°; C14-C15-S16-C17 62°	0.79
3	C1-C2-C4-O5 -43°; C2-C4-O5-C6 -157°; C4-O5-C6-N7 67°; O5-C6-N7-H27 -63°; C14-C15-S16-C17 53°; hydrogen bond N13-H···N11 2.18 Å	1.07
4	C1-C2-C4-O5 -66°; C2-C4-O5-C6 -62°; C4-O5-C6-N7 109°; O5-C6-N7-H27 -70°; C14-C15-S16-C17 63°; hydrogen bond N12-H···O18 2.30 Å	1.58
5	C1-C2-C4-O5 164°; C2-C4-O5-C6 66°; C4-O5-C6-N7 83°; O5-C6-N7-H27 -83°; C14-C15-S16-C17 61°; hydrogen bond N7-H···O19 2.25 Å; hydrogen bond N11-H···O19 2.26 Å	2.22

## CC(C)[C@]1(P(C)C)S[C@H](OC(F)(F)F)CC[C@H]1C#N

conformer	shape	ΔE (kcal/mol)
1	C1-C2-C4-P5 -60°; C2-C4-P5-C6 100°; S8-C9-O10-C11 96°; C9-O10-C11-F12 64°; C2 on C4 axial; P5 on C4 equatorial; O10 on C9 axial; C18 on C17 axial	0.00
2	C1-C2-C4-P5 -169°; C2-C4-P5-C6 -77°; S8-C9-O10-C11 93°; C9-O10-C11-F12 -57°	1.73
3	C1-C2-C4-P5 70°; C2-C4-P5-C6 -168°; S8-C9-O10-C11 94°; C9-O10-C11-F12 65°; C2 on C4 axial; P5 on C4 equatorial; O10 on C9 axial; C18 on C17 axial	2.07
4	C1-C2-C4-P5 84°; C2-C4-P5-C6 -156°; S8-C9-O10-C11 167°; C9-O10-C11-F12 -40°; C2 on C4 axial; P5 on C4 equatorial; O10 on C9 axial; C18 on C17 axial	2.85

## CC(C)[C@]1(P(C)C)S[C@H](OC(F)(F)F)CC[C@@H]1C#N

conformer	shape	ΔE (kcal/mol)
1	C1-C2-C4-P5 56°; C2-C4-P5-C6 -91°; S8-C9-O10-C11 95°; C9-O10-C11-F12 -57°; C2 on C4 axial; P5 on C4 equatorial; O10 on C9 axial; C18 on C17 equatorial	0.00
2	C1-C2-C4-P5 -86°; C2-C4-P5-C6 58°; S8-C9-O10-C11 96°; C9-O10-C11-F12 -177°; C2 on C4 axial; P5 on C4 equatorial; O10 on C9 axial; C18 on C17 equatorial	1.50
3	C1-C2-C4-P5 56°; C2-C4-P5-C6 53°; S8-C9-O10-C11 165°; C9-O10-C11-F12 -160°; C2 on C4 axial; P5 on C4 equatorial; O10 on C9 axial; C18 on C17 equatorial	3.46
4	C1-C2-C4-P5 143°; C2-C4-P5-C6 -55°; S8-C9-O10-C11 104°; C9-O10-C11-F12 63°; C2 on C4 equatorial; P5 on C4 axial; O10 on C9 equatorial; C18 on C17 axial	3.47
5	C1-C2-C4-P5 -76°; C2-C4-P5-C6 -71°; S8-C9-O10-C11 99°; C9-O10-C11-F12 -177°; C2 on C4 axial; P5 on C4 equatorial; O10 on C9 axial; C18 on C17 equatorial	3.51

## CC(C)[C@]1(P(C)C)S[C@@H](OC(F)(F)F)CC[C@@H]1C#N

conformer	shape	ΔE (kcal/mol)
1	C1-C2-C4-P5 -70°; C2-C4-P5-C6 168°; S8-C9-O10-C11 -113°; C9-O10-C11-F12 178°; C2 on C4 axial; P5 on C4 equatorial; O10 on C9 equatorial; C18 on C17 equatorial	0.00
2	C1-C2-C4-P5 54°; C2-C4-P5-C6 34°; S8-C9-O10-C11 -96°; C9-O10-C11-F12 178°; C2 on C4 equatorial; P5 on C4 axial; O10 on C9 axial; C18 on C17 axial	1.22
3	C1-C2-C4-P5 -84°; C2-C4-P5-C6 163°; S8-C9-O10-C11 -95°; C9-O10-C11-F12 176°	1.76
4	C1-C2-C4-P5 49°; C2-C4-P5-C6 56°; S8-C9-O10-C11 -94°; C9-O10-C11-F12 178°	2.52

## CC(C)[C@]1([P@](C)C[N+](=O)[O-])C[C@H](CCO)CO1

conformer	shape	ΔE (kcal/mol)
1	C1-C2-C4-P5 64°; C2-C4-P5-C6 167°; C4-P5-C7-N8 47°; P5-C7-N8-O9 -106°; C11-C12-C13-C14 176°	0.00
2	C1-C2-C4-P5 66°; C2-C4-P5-C6 177°; C4-P5-C7-N8 -168°; P5-C7-N8-O9 -77°; C11-C12-C13-C14 66°	0.04
3	C1-C2-C4-P5 -169°; C2-C4-P5-C6 177°; C4-P5-C7-N8 -169°; P5-C7-N8-O9 -79°; C11-C12-C13-C14 65°	0.45
4	C1-C2-C4-P5 -65°; C2-C4-P5-C6 -176°; C4-P5-C7-N8 170°; P5-C7-N8-O9 82°; C11-C12-C13-C14 174°	0.54
5	C1-C2-C4-P5 -170°; C2-C4-P5-C6 172°; C4-P5-C7-N8 -116°; P5-C7-N8-O9 81°; C11-C12-C13-C14 -179°	0.56

## CC(C)[C@]1([P@](C)C[N+](=O)[O-])C[C@@H](CCO)CO1

conformer	shape	ΔE (kcal/mol)
1	C1-C2-C4-P5 177°; C2-C4-P5-C6 160°; C4-P5-C7-N8 50°; P5-C7-N8-O9 -104°; C11-C12-C13-C14 -70°	0.00
2	C1-C2-C4-P5 -176°; C2-C4-P5-C6 -99°; C4-P5-C7-N8 82°; P5-C7-N8-O9 -87°; C11-C12-C13-C14 -65°	0.18
3	C1-C2-C4-P5 54°; C2-C4-P5-C6 163°; C4-P5-C7-N8 -108°; P5-C7-N8-O9 -86°; C11-C12-C13-C14 -180°	0.32
4	C1-C2-C4-P5 175°; C2-C4-P5-C6 161°; C4-P5-C7-N8 178°; P5-C7-N8-O9 -85°; C11-C12-C13-C14 179°	0.38
5	C1-C2-C4-P5 177°; C2-C4-P5-C6 159°; C4-P5-C7-N8 50°; P5-C7-N8-O9 -104°; C11-C12-C13-C14 69°	0.94